**Vibrations (computed, isolated molecules, harmonic)**

**C[P@](C[N+](=O)[O-])c1nccnc1/C=C/c1cnns1, C10H10N5O2PS**

Frequencies (harmonic, cm-1): 19, 26, 30, 50, 62, 69, 105, 115, 149, 164, 184, 188, 209, 234, 273, 310, 342, 351, 412, 474, 480, 487, 518, 558, 574, 584, 617, 642, 676, 706, 730, 742, 771, 787, 801, 838, 858, 872, 889, 892, 907, 914, 932, 952, 989, 996, 1076, 1104, 1129, 1181, 1208, 1210, 1240, 1246, 1265, 1293, 1308, 1328, 1338, 1342, 1393, 1406, 1441, 1454, 1465, 1473, 1516, 1570, 1587, 1600, 1679, 3049, 3097, 3139, 3148, 3156, 3174, 3181, 3182, 3198, 3241
Zero-point energy: 532 kJ/mol
Entropy at 298.15 K (vibrations below 60 cm^-1 counted as 60): 582.1 J/(mol K)
Rotational constants (GHz): 0.539, 0.177, 0.154

**C=C[C@H](CF)OC/C=C/P(C)C, C9H16FOP**

Frequencies (harmonic, cm-1): 19, 36, 55, 68, 77, 92, 125, 151, 197, 200, 225, 230, 249, 272, 308, 324, 331, 407, 430, 500, 612, 690, 722, 726, 751, 814, 832, 868, 890, 934, 955, 961, 968, 997, 997, 1018, 1044, 1072, 1096, 1152, 1175, 1193, 1232, 1264, 1271, 1312, 1314, 1320, 1326, 1330, 1360, 1412, 1434, 1467, 1468, 1468, 1477, 1482, 1508, 1522, 1682, 1696, 2974, 3000, 3017, 3024, 3026, 3067, 3111, 3112, 3128, 3128, 3129, 3130, 3143, 3146, 3154, 3239
Zero-point energy: 614 kJ/mol
Entropy at 298.15 K (vibrations below 60 cm^-1 counted as 60): 528.7 J/(mol K)
Rotational constants (GHz): 1.592, 0.270, 0.250

**C=C[C@H](CF)OC/C=C\P(C)C, C9H16FOP**

Frequencies (harmonic, cm-1): 6, 16, 40, 73, 78, 110, 147, 173, 200, 214, 222, 234, 254, 284, 301, 343, 396, 462, 480, 518, 596, 684, 686, 720, 725, 740, 830, 861, 891, 924, 949, 953, 968, 982, 1016, 1019, 1064, 1072, 1074, 1130, 1149, 1180, 1231, 1280, 1302, 1310, 1315, 1322, 1328, 1359, 1377, 1408, 1435, 1465, 1466, 1468, 1477, 1481, 1502, 1504, 1662, 1693, 3017, 3023, 3026, 3039, 3060, 3094, 3096, 3111, 3113, 3122, 3125, 3130, 3142, 3146, 3156, 3236
Zero-point energy: 615 kJ/mol
Entropy at 298.15 K (vibrations below 60 cm^-1 counted as 60): 518.6 J/(mol K)
Rotational constants (GHz): 1.282, 0.393, 0.360

**O=C1CC(=O)N(c2ccc(F)cc2)C(=O)N1, C10H7FN2O3**

Frequencies (harmonic, cm-1): 20, 24, 50, 62, 112, 128, 193, 232, 362, 386, 393, 425, 426, 442, 488, 499, 513, 533, 620, 626, 647, 664, 692, 694, 733, 764, 820, 841, 848, 942, 951, 957, 970, 992, 1035, 1109, 1116, 1172, 1221, 1248, 1263, 1279, 1312, 1316, 1322, 1377, 1423, 1442, 1448, 1454, 1554, 1654, 1660, 1769, 1797, 1818, 3076, 3131, 3205, 3206, 3224, 3224, 3604
Zero-point energy: 428 kJ/mol
Entropy at 298.15 K (vibrations below 60 cm^-1 counted as 60): 481.5 J/(mol K)
Rotational constants (GHz): 1.475, 0.290, 0.262

**C/C(=C/N)C(=O)O, C4H7NO2**

Frequencies (harmonic, cm-1): 102, 122, 181, 261, 263, 306, 380, 446, 548, 601, 622, 687, 775, 799, 969, 999, 1080, 1094, 1183, 1242, 1320, 1352, 1427, 1440, 1486, 1515, 1583, 1688, 1754, 3039, 3104, 3118, 3176, 3553, 3749, 3782
Zero-point energy: 298 kJ/mol
Entropy at 298.15 K (vibrations below 60 cm^-1 counted as 60): 356.9 J/(mol K)
Rotational constants (GHz): 3.675, 2.578, 1.530